Computed conformers (gas phase, atoms numbered as in the SMILES, hydrogens last, machine-learned potential, ±0.4 kJ/mol)

NC(=O)Oc1cnns1:

conformer: shape, relative energy (kJ/mol)
1: H10-N1-C2-O3 -174°; N1-C2-O4-C5 179°; C2-O4-C5-C6 180°, 0.00
2: H10-N1-C2-O3 1°; N1-C2-O4-C5 -179°; C2-O4-C5-C6 -1°, 11.24
3: H10-N1-C2-O3 166°; N1-C2-O4-C5 -3°; C2-O4-C5-C6 93°, 33.82

NC(=O)Oc1nc(O)no1:

1: H11-N1-C2-O3 178°; N1-C2-O4-C5 2°; C2-O4-C5-N6 1°; N6-C7-O8-H13 -180°; hydrogen bond N1-H···N6 1.92 Å, 0.00
2: H11-N1-C2-O3 -9°; N1-C2-O4-C5 -180°; C2-O4-C5-N6 96°; N6-C7-O8-H13 -180°, 3.65
3: H11-N1-C2-O3 -7°; N1-C2-O4-C5 180°; C2-O4-C5-N6 92°; N6-C7-O8-H13 -2°, 5.11
4: H11-N1-C2-O3 -1°; N1-C2-O4-C5 0°; C2-O4-C5-N6 0°; N6-C7-O8-H13 0°; hydrogen bond N1-H···N6 1.93 Å, 6.99

NC(=O)Oc1nsnc1N(CCCc1cccc(N)c1)C(N)=O:

1: H24-N1-C2-O3 -16°; N1-C2-O4-C5 -169°; C2-O4-C5-N6 -137°; N8-C9-N10-C11 16°; C9-N10-C11-C12 67°, 0.00
2: H24-N1-C2-O3 -16°; N1-C2-O4-C5 -174°; C2-O4-C5-N6 -93°; N8-C9-N10-C11 59°; C9-N10-C11-C12 87°, 15.28
3: H24-N1-C2-O3 -170°; N1-C2-O4-C5 -172°; C2-O4-C5-N6 75°; N8-C9-N10-C11 -133°; C9-N10-C11-C12 92°; hydrogen bond N22-H···N8 2.05 Å, 17.45
4: H24-N1-C2-O3 -10°; N1-C2-O4-C5 173°; C2-O4-C5-N6 -72°; N8-C9-N10-C11 -35°; C9-N10-C11-C12 92°, 18.89
5: H24-N1-C2-O3 14°; N1-C2-O4-C5 172°; C2-O4-C5-N6 137°; N8-C9-N10-C11 -28°; C9-N10-C11-C12 96°, 21.98

NC(=O)S[C@@H]1C[C@H]1S:

1: H9-N1-C2-O3 167°; N1-C2-S4-C5 179°; C2-S4-C5-C6 141°; C6-C7-S8-H15 142°, 0.00
2: H9-N1-C2-O3 166°; N1-C2-S4-C5 -180°; C2-S4-C5-C6 146°; C6-C7-S8-H15 -64°, 6.79
3: H9-N1-C2-O3 -12°; N1-C2-S4-C5 179°; C2-S4-C5-C6 -70°; C6-C7-S8-H15 147°, 7.20
4: H9-N1-C2-O3 -12°; N1-C2-S4-C5 179°; C2-S4-C5-C6 -73°; C6-C7-S8-H15 -73°, 8.55